Computed geometry (gas phase, Å, at the energy minimum)

CS(=O)(=O)[C@@H]1O[C@H]1C#N, C4H5NO3S

14
CS(=O)(=O)[C@@H]1O[C@H]1C#N
N 3.80 0.10 -1.57
H -2.82 0.08 1.35
C 2.66 -0.02 -1.41
H -2.05 1.23 0.21
O -1.36 -1.33 -0.64
S -0.82 -0.74 0.54
H 0.75 -0.92 -1.84
O -0.46 -1.54 1.68
H -1.45 1.07 1.90
C 1.24 -0.18 -1.23
O 0.50 1.03 -1.02
H 1.27 0.49 0.90
C -1.89 0.56 1.06
C 0.65 0.15 0.08

Rotational constants (GHz): 3.373, 0.838, 0.799

[SiH3][C@@H](Br)Cc1cccs1, C6H9BrSSi

18
[SiH3][C@@H](Br)Cc1cccs1
H 2.02 1.13 1.58
H 0.73 -1.44 1.30
H -3.43 0.86 -1.69
Br 3.38 -1.65 -0.03
C -2.68 0.50 -1.01
H 0.49 -2.41 -0.15
H -3.26 1.34 0.88
Si 1.99 1.11 0.10
C 1.73 -0.67 -0.45
H 1.65 -0.74 -1.53
C 0.56 -1.39 0.22
S -1.42 -0.52 -1.57
H 0.89 1.97 -0.39
C -1.44 0.08 0.90
H 3.27 1.60 -0.44
C -0.72 -0.64 -0.01
H -1.17 0.14 1.95
C -2.57 0.73 0.33

Rotational constants (GHz): 1.953, 0.382, 0.358

C#CC[C@@H]1C[C@@H]1/C=C\c1ccco1, C12H12O

25
C#CC[C@@H]1C[C@@H]1/C=C\c1ccco1
H -1.46 -2.38 -0.52
C 1.63 0.87 -0.54
H -2.99 -0.79 -1.69
C -0.32 -0.20 -1.63
H 1.66 -0.36 -2.29
H -1.18 1.39 -0.45
H -3.57 0.71 -0.83
C -2.06 -0.49 0.29
C 0.99 0.06 -1.55
H 1.35 -2.24 2.62
C -1.36 0.37 -0.75
H -2.50 -2.49 0.89
H 0.39 1.07 1.24
C 2.42 2.04 1.20
H -2.30 0.02 1.21
C -0.49 -2.09 1.31
C 3.35 2.00 0.22
C -1.67 -1.94 0.46
C 0.49 -2.16 2.01
O 2.90 1.29 -0.85
H 4.34 2.41 0.12
C -2.80 -0.04 -0.93
C 1.30 1.30 0.71
H -0.65 -0.86 -2.43
H 2.52 2.52 2.15

Rotational constants (GHz): 1.320, 0.534, 0.452

C#CC[C@@H]1C[C@H]1/C=C/c1ccco1, C12H12O

25
C#CC[C@@H]1C[C@H]1/C=C/c1ccco1
H 0.50 -0.92 -1.08
H -2.03 -1.37 -1.51
C -3.35 2.23 -0.23
H -1.77 2.96 -1.37
C 2.33 -0.98 0.89
C 3.29 -1.04 1.86
C 1.01 -0.40 0.88
C -4.08 2.30 0.73
C -2.27 -0.47 -0.96
H -3.26 -0.43 -0.53
O 2.78 -1.61 -0.23
H -1.01 0.76 -2.29
C -1.16 0.18 -0.17
C 4.40 -1.75 1.30
H 0.71 0.09 1.80
H 5.33 -1.99 1.77
H -1.46 0.65 0.75
H 4.52 -2.60 -0.77
C -2.46 2.12 -1.38
C -1.68 0.82 -1.43
H -3.06 2.21 -2.29
H -4.72 2.38 1.57
C 0.18 -0.42 -0.17
C 4.03 -2.07 0.03
H 3.21 -0.63 2.85

Rotational constants (GHz): 2.642, 0.281, 0.267